Geometry (computed, isolated molecules, Å, at the energy minimum)

22
C8H9BF2O2
H 3.2441 -0.0881 -1.0307
B -1.5850 -1.3658 -0.9947
H -0.3404 -1.7315 1.5637
H 1.4945 -1.5178 0.0160
F 3.2571 2.4889 -0.9491
H -1.0477 -0.3170 2.3394
H -2.6664 -1.5042 0.9447
F -2.5448 0.4134 0.3529
H -0.5168 1.9842 1.4181
O -0.9830 -2.5768 -1.1221
C 1.4321 -0.4409 0.0982
H 1.2383 3.4055 0.3697
H -2.2954 0.2070 -1.8356
C 0.3049 1.5250 0.8862
O -1.8927 -0.6279 -2.0874
C -0.7181 -0.7241 1.3827
C 1.2766 2.3286 0.3024
C -1.9283 -0.8546 0.4683
C 0.3675 0.1341 0.7919
H -0.8247 -2.8038 -2.0411
C 2.3136 1.7194 -0.3801
C 2.4145 0.3462 -0.4933

Structure: OB(O)[C@H](F)Cc1ccc(F)cc1

13
C2H6BFO3
F 2.5488 -0.0220 -0.3330
C 1.2963 0.0879 0.2468
H 0.3400 -0.0356 -1.6179
H 0.4956 -1.5753 -0.7937
H 1.6740 1.8230 1.0005
O -2.1224 -1.3518 -0.4460
H -0.9586 1.3501 0.6875
O -1.6750 0.7208 0.5531
C 0.2550 -0.5247 -0.6432
B -1.2384 -0.3642 -0.1398
H 1.3800 -0.4146 1.2126
O 1.0126 1.4433 0.4172
H -3.0078 -1.1369 -0.1440

Structure: OB(O)C[C@H](O)F